# Calculated geometry and vibrations (gas phase, Å, at the energy minimum)

## C#C[C@@H]1CC[C@](F)([C@@](C)(COC)C(C)(C)C)[C@@H](C(=O)OC)C1, C18H29FO3

51
C18H29FO3
H -0.8069 3.6225 -3.3081
C -0.1094 4.0773 -2.6100
H -0.9183 -1.9426 1.5449
H 2.2000 -2.7966 -1.3836
C -0.3793 1.9658 1.5142
C -0.6411 2.5921 -0.8924
C 2.5682 -0.2031 0.8122
H 0.7855 4.4110 -3.1220
H 1.6306 -0.6388 -2.5059
H -0.2853 -5.4324 -0.8679
H 0.9902 1.5826 -0.0782
H -2.3556 2.7316 5.4675
C -0.0801 1.5565 0.0671
H 0.2893 -0.7822 2.1079
C -1.8635 1.8682 1.8729
C -0.6221 0.1638 -0.3344
C -2.0758 0.0255 0.1456
C 0.0919 -1.5724 1.3881
H 0.2351 -2.1310 -1.9738
H 1.7985 0.8885 -1.6676
H -0.5980 4.9060 -2.1047
H -2.6564 0.6612 -0.5234
O 0.3348 3.1045 -1.6566
C -2.2168 2.4887 4.4436
C 2.5243 -2.2614 -0.4930
H -2.4233 -0.9954 -0.0012
F -0.7136 0.2212 -1.7524
H -3.4445 0.4150 1.7437
H 2.1381 0.7438 1.1265
H 2.3598 -2.9092 0.3646
H -1.4629 -4.3800 -1.6859
C 1.8291 -0.8951 -0.3470
C -2.0696 2.2220 3.2766
H 0.1889 1.3296 2.1943
H -0.0243 2.9853 1.6727
H -1.3314 -2.0440 -1.1993
H 2.6094 -0.8501 1.6877
C 0.2838 -1.0919 -0.0562
H -1.9194 -0.2281 2.3050
H -2.4175 2.5705 1.2494
H 0.7631 -2.3994 1.5986
H 0.2210 -4.4316 -2.2489
C -0.4212 -4.4749 -1.3625
C 2.1138 -0.1509 -1.6611
H 3.1901 -0.1711 -1.8393
O -0.0790 -3.4699 -0.4400
H 3.5971 -2.0863 -0.5857
H 3.5963 -0.0081 0.5043
C -0.2666 -2.1879 -1.0039
O -1.7905 2.9480 -0.9670
C -2.3667 0.4536 1.5843

Frequencies (harmonic, cm-1): 35, 52, 58, 69, 92, 105, 132, 135, 150, 161, 166, 180, 198, 211, 220, 224, 236, 247, 251, 270, 280, 310, 312, 318, 334, 338, 358, 365, 368, 375, 388, 405, 413, 435, 437, 460, 490, 526, 537, 552, 579, 638, 644, 648, 686, 744, 751, 793, 803, 849, 869, 921, 934, 941, 949, 955, 969, 976, 982, 990, 998, 1017, 1040, 1041, 1053, 1069, 1087, 1120, 1140, 1143, 1157, 1173, 1183, 1185, 1192, 1193, 1208, 1227, 1230, 1237, 1250, 1256, 1271, 1282, 1296, 1305, 1319, 1347, 1362, 1375, 1390, 1400, 1406, 1413, 1419, 1425, 1431, 1447, 1478, 1481, 1482, 1487, 1491, 1493, 1496, 1498, 1498, 1501, 1508, 1510, 1513, 1517, 1519, 1524, 1532, 1539, 1789, 2169, 2987, 3026, 3039, 3040, 3042, 3046, 3048, 3057, 3064, 3067, 3068, 3070, 3075, 3095, 3108, 3108, 3112, 3114, 3123, 3136, 3137, 3142, 3146, 3149, 3150, 3157, 3181, 3193, 3462
Zero-point energy: 1173 kJ/mol
Entropy at 298.15 K (vibrations below 60 cm^-1 counted as 60): 664.6 J/(mol K)
Rotational constants (GHz): 0.361, 0.226, 0.183

## COc1cc(C)ccn1, C7H9NO

18
C7H9NO
N -0.2996 1.2534 0.7822
H -1.6592 -2.7256 -1.5271
H -2.4946 -1.3013 0.7172
H 1.0406 3.3476 -0.0289
C -1.3969 0.5076 1.0111
H 0.0912 -2.9600 -1.5199
C -1.5896 -0.7538 0.4946
H -0.8767 -3.4257 -0.1180
H 1.7851 2.6474 1.4138
H 1.3436 -0.9193 -1.1823
H -2.1470 0.9648 1.6427
C -0.7638 -2.6833 -0.9075
H 2.8068 3.0903 0.0175
C 1.8420 2.7054 0.3293
C -0.5935 -1.3135 -0.3223
C 0.5344 -0.5590 -0.5637
O 1.7502 1.4087 -0.2536
C 0.6270 0.7164 0.0148

Frequencies (harmonic, cm-1): 66, 98, 182, 219, 227, 243, 333, 455, 464, 519, 604, 633, 757, 774, 826, 880, 931, 983, 999, 1020, 1065, 1086, 1131, 1185, 1193, 1217, 1277, 1320, 1362, 1418, 1434, 1486, 1493, 1494, 1502, 1511, 1525, 1616, 1666, 3044, 3056, 3111, 3134, 3134, 3167, 3176, 3199, 3203
Zero-point energy: 391 kJ/mol
Entropy at 298.15 K (vibrations below 60 cm^-1 counted as 60): 380.0 J/(mol K)
Rotational constants (GHz): 3.807, 1.152, 0.894

## CS[C@@H](O)C(=O)CO, C4H8O3S

16
C4H8O3S
H -2.0939 -0.4630 1.0073
H -0.2451 0.7148 2.7640
O 1.4729 0.9176 0.7509
H 0.0827 -1.9244 0.6675
H 0.0394 1.4033 -1.5367
H 0.8736 0.1715 -2.5215
O 1.6992 -1.3868 -0.4720
H -1.0287 1.5285 1.4177
H -0.7563 0.7102 -2.9636
S -0.8474 -0.8326 -1.1946
C 0.4586 -1.0969 0.0681
C -0.0858 0.5030 -2.1340
C -0.6507 0.5630 1.7647
H 2.2265 -0.5821 -0.3549
O -1.6584 -0.4110 1.8641
C 0.5134 0.1848 0.8730

Frequencies (harmonic, cm-1): 62, 99, 107, 148, 176, 199, 259, 338, 411, 464, 499, 519, 569, 623, 702, 750, 860, 955, 983, 1001, 1113, 1118, 1170, 1224, 1270, 1309, 1360, 1371, 1419, 1442, 1473, 1475, 1493, 1757, 3034, 3052, 3103, 3109, 3146, 3158, 3685, 3780
Zero-point energy: 328 kJ/mol
Entropy at 298.15 K (vibrations below 60 cm^-1 counted as 60): 402.0 J/(mol K)
Rotational constants (GHz): 2.053, 1.494, 1.189

## CC(=O)N1CC[C@@](C(=O)Oc2cccnc2)(S(N)(=O)=O)C1, C12H15N3O5S

36
C12H15N3O5S
H 1.8511 0.0658 0.2791
C -1.5797 -4.6840 1.8867
C 2.5781 2.2418 -0.7246
H 1.8574 -0.0580 -1.9631
C 0.5137 3.0875 0.3937
C -0.8271 -3.5335 1.6851
H -1.1810 2.1677 1.4398
H 0.0693 -3.3240 2.2505
C -0.7493 2.1969 0.4416
H 0.6085 3.6777 1.3044
C -0.2451 0.7892 0.1064
H 0.4888 3.7532 -0.4611
H 0.7846 -1.3784 -1.7709
N -3.1394 -4.0218 0.1820
H -1.2889 -5.4147 2.6266
O -0.5079 -1.5206 0.4242
C -1.0831 -0.3158 0.7019
O 3.1903 1.2577 -1.1237
C 2.8340 3.6099 -1.2910
C -1.2678 -2.6538 0.7186
H -1.5180 2.5374 -0.2467
C -2.7194 -4.8793 1.1173
N 1.6401 2.1495 0.2690
H 1.1368 0.7549 1.7488
H 2.7635 4.3921 -0.5392
N 0.9266 -0.4415 -2.1201
H -3.3247 -5.7653 1.2526
C -2.4171 -2.9203 -0.0134
H 3.8216 3.6081 -1.7397
S -0.2568 0.5785 -1.7123
O -2.0816 -0.1762 1.3408
H 2.0967 3.8035 -2.0708
O 0.0945 1.8506 -2.2593
C 1.1844 0.8298 0.6595
H -2.7488 -2.2234 -0.7728
O -1.5044 -0.0411 -2.0198

Frequencies (harmonic, cm-1): 26, 32, 48, 74, 87, 103, 116, 127, 149, 151, 189, 209, 229, 255, 268, 284, 316, 342, 378, 393, 416, 417, 423, 464, 494, 498, 524, 547, 562, 591, 614, 624, 633, 662, 713, 717, 750, 786, 814, 815, 834, 863, 903, 924, 942, 971, 976, 986, 1001, 1017, 1040, 1041, 1059, 1062, 1087, 1112, 1122, 1128, 1156, 1193, 1206, 1213, 1235, 1248, 1255, 1264, 1274, 1293, 1321, 1348, 1358, 1380, 1390, 1411, 1451, 1459, 1486, 1493, 1498, 1507, 1512, 1526, 1608, 1629, 1639, 1706, 1829, 3039, 3055, 3067, 3090, 3134, 3142, 3163, 3171, 3180, 3183, 3186, 3203, 3217, 3425, 3616
Zero-point energy: 734 kJ/mol
Entropy at 298.15 K (vibrations below 60 cm^-1 counted as 60): 590.2 J/(mol K)
Rotational constants (GHz): 0.715, 0.171, 0.168

## CC(=O)C/N=C/[Si](C)(C)C, C7H15NOSi

25
C7H15NOSi
C -2.3184 0.9008 0.5527
H -2.3973 1.8583 1.0774
H 2.3260 0.3436 2.5217
H 1.5680 0.5330 -1.6749
H 3.4183 -0.9183 1.9516
C -2.5154 1.6604 -1.9102
H 3.1726 0.3967 -0.9457
H 1.1214 -3.1687 0.3987
O -4.3220 0.6915 -0.6923
C 2.1159 0.5639 -0.7332
C -0.3544 -0.3364 0.7870
C 2.3679 -0.6539 2.0834
Si 1.4633 -0.7110 0.4510
H 2.0019 1.5657 -0.3196
H -1.7544 0.9812 -2.2935
H -1.9964 2.5776 -1.6349
N -0.9178 0.6771 0.2488
H -3.2678 1.8508 -2.6686
H -0.9461 -0.9882 1.4524
H 1.9376 -1.3546 2.8001
H -2.7614 0.1221 1.1814
C -3.1645 1.0449 -0.7035
C 1.5670 -2.4305 -0.2693
H 1.0491 -2.4885 -1.2272
H 2.6068 -2.7173 -0.4332

Frequencies (harmonic, cm-1): 14, 34, 60, 83, 116, 133, 138, 155, 165, 185, 193, 204, 233, 307, 321, 363, 443, 528, 549, 628, 679, 704, 705, 730, 753, 782, 808, 862, 869, 876, 901, 941, 1004, 1061, 1095, 1219, 1262, 1289, 1290, 1297, 1321, 1369, 1398, 1454, 1456, 1460, 1460, 1465, 1466, 1471, 1476, 1477, 1651, 1777, 2925, 3004, 3028, 3028, 3034, 3052, 3061, 3110, 3112, 3114, 3115, 3118, 3122, 3124, 3168
Zero-point energy: 543 kJ/mol
Entropy at 298.15 K (vibrations below 60 cm^-1 counted as 60): 506.3 J/(mol K)
Rotational constants (GHz): 2.163, 0.464, 0.448

## CC(=O)C/N=C\[Si](C)(C)C, C7H15NOSi

25
C7H15NOSi
H 3.1344 -1.9460 -2.0153
C -0.6907 -0.5085 -1.0820
H -1.4484 -1.1231 -1.5789
H -0.0939 2.6877 -0.0048
H -3.6627 0.3636 -0.4204
H -0.8605 0.6209 2.7934
C 2.5776 -0.8065 -0.2939
H 2.0984 0.6157 -1.7798
C 1.5650 0.1041 -0.9732
N 0.4838 -0.6566 -1.5712
H -3.2736 -0.9464 0.6939
H 0.6291 0.2753 1.9113
C 2.8964 -2.1106 -0.9650
H 3.7225 -2.5922 -0.4519
H -0.5679 -0.9937 2.1529
H 2.0134 -2.7482 -0.9464
C -1.1367 2.3733 0.0221
C -0.4410 0.0706 1.9492
Si -1.3236 0.5483 0.3759
C -3.1349 0.1186 0.5024
H -3.6122 0.6679 1.3147
H -1.6368 2.9521 0.8008
H 1.2545 0.8527 -0.2422
O 3.1001 -0.4564 0.7412
H -1.5924 2.6374 -0.9327

Frequencies (harmonic, cm-1): 29, 37, 54, 115, 119, 134, 142, 153, 170, 198, 205, 216, 241, 254, 387, 456, 484, 511, 571, 626, 684, 685, 704, 711, 759, 784, 801, 860, 872, 881, 892, 912, 993, 1049, 1094, 1222, 1265, 1292, 1295, 1303, 1331, 1374, 1400, 1457, 1460, 1462, 1465, 1467, 1471, 1475, 1478, 1487, 1641, 1772, 3024, 3026, 3028, 3028, 3031, 3053, 3085, 3107, 3110, 3112, 3114, 3119, 3123, 3124, 3168
Zero-point energy: 545 kJ/mol
Entropy at 298.15 K (vibrations below 60 cm^-1 counted as 60): 498.2 J/(mol K)
Rotational constants (GHz): 1.926, 0.607, 0.571